# Conformers, computed (isolated molecules, atoms numbered as in the SMILES, hydrogens last, ±0.1 kcal/mol)

## COC(CC(C)=O)(OC)c1ccccc1

conformer	shape	ΔE (kcal/mol)
1	C1-O2-C3-C4 177°; O2-C3-C4-C5 180°; C3-C4-C5-C6 -100°; O2-C3-O8-C9 62°; O2-C3-C10-C11 144°	0.00
2	C1-O2-C3-C4 -56°; O2-C3-C4-C5 -171°; C3-C4-C5-C6 -81°; O2-C3-O8-C9 53°; O2-C3-C10-C11 29°	2.16
3	C1-O2-C3-C4 -175°; O2-C3-C4-C5 -74°; C3-C4-C5-C6 -100°; O2-C3-O8-C9 -60°; O2-C3-C10-C11 34°	2.40
4	C1-O2-C3-C4 180°; O2-C3-C4-C5 -43°; C3-C4-C5-C6 72°; O2-C3-O8-C9 62°; O2-C3-C10-C11 -43°	2.71
5	C1-O2-C3-C4 -177°; O2-C3-C4-C5 71°; C3-C4-C5-C6 -64°; O2-C3-O8-C9 -171°; O2-C3-C10-C11 -97°	3.91

## CC(=O)OC(=O)CO

conformer	shape	ΔE (kcal/mol)
1	C1-C2-O4-C5 -155°; C2-O4-C5-O6 28°; O4-C5-C7-O8 -173°; C5-C7-O8-H14 -9°; hydrogen bond O8-H···O6 2.13 Å	0.00
2	C1-C2-O4-C5 173°; C2-O4-C5-O6 169°; O4-C5-C7-O8 -169°; C5-C7-O8-H14 -10°; hydrogen bond O8-H···O6 2.06 Å	0.16
3	C1-C2-O4-C5 36°; C2-O4-C5-O6 9°; O4-C5-C7-O8 179°; C5-C7-O8-H14 4°; hydrogen bond O8-H···O6 2.11 Å	0.26
4	C1-C2-O4-C5 -173°; C2-O4-C5-O6 -132°; O4-C5-C7-O8 9°; C5-C7-O8-H14 -83°; hydrogen bond O8-H···O3 2.16 Å	0.37
5	C1-C2-O4-C5 -38°; C2-O4-C5-O6 -10°; O4-C5-C7-O8 -29°; C5-C7-O8-H14 51°	2.17

## C[C@H](Nc1ccsc1)n1nccc1S[C@H]1CC[C@](N)(CCl)S1

conformer	shape	ΔE (kcal/mol)
1	C1-C2-N3-C4 178°; C2-N3-C4-C5 -19°; C1-C2-N9-N10 -109°; C12-C13-S14-C15 -87°; C13-S14-C15-C16 86°	0.00
2	C1-C2-N3-C4 171°; C2-N3-C4-C5 180°; C1-C2-N9-N10 -109°; C12-C13-S14-C15 -72°; C13-S14-C15-C16 -55°	2.05
3	C1-C2-N3-C4 177°; C2-N3-C4-C5 -16°; C1-C2-N9-N10 -111°; C12-C13-S14-C15 -46°; C13-S14-C15-C16 179°	2.94
4	C1-C2-N3-C4 -72°; C2-N3-C4-C5 -176°; C1-C2-N9-N10 15°; C12-C13-S14-C15 -80°; C13-S14-C15-C16 177°	3.55

## C[C@H](Nc1ccsc1)n1nccc1S[C@H]1CC[C@@](N)(CCl)S1

conformer	shape	ΔE (kcal/mol)
1	C1-C2-N3-C4 166°; C2-N3-C4-C5 121°; C1-C2-N9-N10 91°; C12-C13-S14-C15 88°; C13-S14-C15-C16 -59°	0.00
2	C1-C2-N3-C4 177°; C2-N3-C4-C5 174°; C1-C2-N9-N10 -107°; C12-C13-S14-C15 -90°; C13-S14-C15-C16 84°	0.19
3	C1-C2-N3-C4 172°; C2-N3-C4-C5 179°; C1-C2-N9-N10 -107°; C12-C13-S14-C15 -72°; C13-S14-C15-C16 -59°	0.24
4	C1-C2-N3-C4 -70°; C2-N3-C4-C5 178°; C1-C2-N9-N10 13°; C12-C13-S14-C15 57°; C13-S14-C15-C16 69°	2.46
5	C1-C2-N3-C4 -175°; C2-N3-C4-C5 -36°; C1-C2-N9-N10 -112°; C12-C13-S14-C15 91°; C13-S14-C15-C16 -114°	4.50

## C[C@H](Nc1ccsc1)n1nccc1S[C@@H]1CC[C@](N)(CCl)S1

conformer	shape	ΔE (kcal/mol)
1	C1-C2-N3-C4 -179°; C2-N3-C4-C5 -65°; C1-C2-N9-N10 60°; C12-C13-S14-C15 -77°; C13-S14-C15-C16 -64°	0.00
2	C1-C2-N3-C4 162°; C2-N3-C4-C5 -1°; C1-C2-N9-N10 -113°; C12-C13-S14-C15 -76°; C13-S14-C15-C16 49°	0.93
3	C1-C2-N3-C4 166°; C2-N3-C4-C5 -179°; C1-C2-N9-N10 -111°; C12-C13-S14-C15 -80°; C13-S14-C15-C16 53°	1.67
4	C1-C2-N3-C4 -75°; C2-N3-C4-C5 -175°; C1-C2-N9-N10 8°; C12-C13-S14-C15 85°; C13-S14-C15-C16 -72°	2.55
5	C1-C2-N3-C4 -173°; C2-N3-C4-C5 -35°; C1-C2-N9-N10 -108°; C12-C13-S14-C15 82°; C13-S14-C15-C16 -82°	4.66

## C[C@H](Nc1ccsc1)n1nccc1S[C@@H]1CC[C@@](N)(CCl)S1

conformer	shape	ΔE (kcal/mol)
1	C1-C2-N3-C4 179°; C2-N3-C4-C5 173°; C1-C2-N9-N10 -102°; C12-C13-S14-C15 -81°; C13-S14-C15-C16 -176°	0.00
2	C1-C2-N3-C4 -73°; C2-N3-C4-C5 -172°; C1-C2-N9-N10 16°; C12-C13-S14-C15 -89°; C13-S14-C15-C16 53°	0.64
3	C1-C2-N3-C4 154°; C2-N3-C4-C5 24°; C1-C2-N9-N10 -110°; C12-C13-S14-C15 -68°; C13-S14-C15-C16 -68°	0.75
4	C1-C2-N3-C4 172°; C2-N3-C4-C5 -8°; C1-C2-N9-N10 -108°; C12-C13-S14-C15 -60°; C13-S14-C15-C16 -59°	1.12
5	C1-C2-N3-C4 -175°; C2-N3-C4-C5 -29°; C1-C2-N9-N10 -109°; C12-C13-S14-C15 69°; C13-S14-C15-C16 51°	2.08